# Geometry, computed (gas phase, Å, at the energy minimum)

49
C16H30N2O
H 1.564 0.704 1.465
H -1.547 -0.948 1.070
H -0.149 0.786 -2.052
H 1.797 -2.238 -0.881
H 1.746 -0.188 4.055
H -0.259 -2.218 2.976
H -0.358 -1.387 4.515
H -2.583 0.537 -4.746
H -0.138 1.654 0.488
H 3.293 -0.783 2.418
H 1.501 -3.054 1.497
H -2.232 2.825 -4.554
H 3.433 -1.875 -1.414
H -2.744 0.429 -0.524
H 2.953 -3.229 2.477
C -1.828 1.003 -0.697
C -2.229 2.410 -1.140
H -3.266 3.563 -2.602
N 3.280 -2.696 0.492
C -0.665 -0.105 2.819
C -1.922 2.276 -3.664
H 4.229 -2.414 0.708
H 1.945 -1.919 4.212
C 1.672 -0.331 1.125
C 0.014 -1.295 3.493
H -1.739 -1.035 -3.206
H -3.753 1.876 -2.583
C 2.555 -0.381 -0.115
H 2.093 0.202 -0.913
C -0.750 -0.236 1.301
H -0.944 2.678 -3.389
C -1.071 1.098 0.630
C -2.891 2.542 -2.512
C -1.784 0.805 -4.052
C 2.478 -2.615 1.710
O 0.405 -0.859 0.743
C 2.291 -1.188 2.234
C -1.051 0.227 -1.762
H -1.685 0.016 3.187
C 2.756 -1.828 -0.560
N -1.902 -0.086 -2.906
H -1.674 1.693 1.322
H -2.896 2.824 -0.379
H 3.524 0.072 0.117
H -1.333 3.044 -1.136
H -0.701 -0.707 -1.325
H -0.135 0.815 3.087
C 1.534 -1.142 3.561
H -0.833 0.678 -4.588
SMILES: C1CC[C@H](C[C@@H]2CCC[C@H]3CNCC[C@H]3O2)CNC1

33
C13H9ClN4O5S
H -0.024 -1.508 -2.517
O 1.698 -1.583 -1.967
C -0.610 0.780 1.462
O 3.034 1.694 -0.164
N -0.914 -1.139 -2.205
Cl -4.350 1.683 1.570
C -2.000 0.082 -0.398
N 1.945 3.072 1.532
N -2.049 1.842 2.796
C 0.405 -0.406 -0.325
C -0.865 -0.484 -0.981
N 0.789 -2.483 3.361
H 1.698 3.222 2.499
O -3.128 -0.937 -2.754
H -2.436 -1.930 -5.002
C -2.689 1.406 1.749
C -1.709 -2.170 -4.233
C -2.014 -1.347 -3.008
O -0.708 1.452 2.636
C 2.199 -0.428 2.668
C -1.838 0.710 0.830
C 1.813 0.368 1.663
H 2.536 -0.881 -0.293
H -2.953 0.023 -0.896
C 0.541 0.230 0.919
H 1.196 3.221 0.873
H 3.118 -0.227 3.202
C 1.633 -0.997 -0.903
H -1.808 -3.224 -3.978
S 2.845 1.757 1.246
C 1.420 -1.562 3.053
H -0.700 -2.000 -4.604
O 3.925 1.766 2.170
SMILES: CC(=O)Nc1cc2c(Cl)noc2c(/C(=C\C#N)S(N)(=O)=O)c1C=O